Geometry, calculated (isolated molecules, Å, at the energy minimum)

47
C15H25ClFN5
H -0.3469 -3.5138 1.7213
N 0.7011 0.1900 0.3156
H 1.4516 -1.8542 1.9583
C -1.4850 1.5011 1.8946
C -0.8289 -3.0382 -0.9861
N -0.4040 3.7265 2.3494
Cl -1.5150 0.8280 -4.0435
H -0.5917 -0.2249 2.7966
H -0.7000 1.8607 -1.1873
N -1.1590 4.7813 0.7121
C 0.0176 1.6896 -1.9854
C 1.7876 0.4910 -0.6035
H 0.7653 -1.8241 -1.6859
H -1.1055 -3.3861 -1.9832
H -1.5579 -1.3352 -2.6471
H 1.5503 2.6196 -0.8312
C 0.2256 -1.1856 0.3089
C -0.3636 0.4010 -2.7129
C -1.0359 -0.7213 -1.9111
H -0.4432 -5.0203 -0.2283
H 1.9555 -0.3564 -1.2667
C 1.1711 -2.2011 0.9629
H -0.7081 -1.1885 0.8802
C 0.0734 -4.0632 -0.3105
H 0.9536 -4.2302 -0.9388
H 2.7344 0.6450 -0.0720
H -1.3239 5.5464 0.0812
C -0.1469 -1.6684 -1.0999
N -0.3933 4.9030 1.7760
H 2.1632 1.8074 -2.2589
H -1.7860 1.0103 0.9703
H 2.0932 -2.2639 0.3749
H -0.0149 1.2917 3.4534
C 1.4445 1.7182 -1.4397
H 1.2728 1.7907 1.4755
H 1.7565 0.2536 2.1637
C 0.9386 0.7630 1.6314
C 0.5227 -3.5774 1.0601
H -0.0894 2.5099 -2.6929
C -1.1944 2.9289 1.5861
H -1.7574 -2.9256 -0.4186
N -1.6836 3.5792 0.5363
F -2.0252 -0.1876 -1.0936
H 1.2122 -4.2912 1.5128
C -0.2916 0.7887 2.5262
H 0.4940 -0.0292 -3.2311
H -2.3336 1.4614 2.5802

Structure: F[C@@H]1[C@@H]2CCCC[C@H]2N(CCCc2nn[nH]n2)CCC[C@@H]1Cl

47
C15H25ClFN5
C 0.8574 2.7333 -1.2513
C -2.2148 -2.1970 -1.7942
C -0.7145 -2.4638 -1.9367
H -2.3004 0.3612 -0.6295
Cl -0.4632 -3.9391 -2.9567
C 0.0254 1.8452 -0.3350
N 2.0153 1.4604 3.4841
N 0.9262 0.4464 5.1380
H -2.7402 -3.1221 -2.0225
N 1.7169 2.3789 4.3664
H -0.0912 -1.4000 -3.6702
H -0.7566 -1.3017 2.0899
H -1.2046 0.3168 -2.3344
C -0.1521 -0.5468 1.5790
N -0.5704 -0.5427 0.1843
H 1.0260 -1.7411 3.7570
C 0.0887 -1.3477 -2.5929
H 1.0989 3.1076 -3.3670
H -2.4600 -0.1476 1.0294
C 1.5306 0.2881 3.9669
H -2.3656 -2.5279 0.3193
H 1.7261 0.7532 -2.9745
H -1.0287 2.1281 -0.4204
F 1.4380 -1.6436 -2.4019
H -3.7273 -1.6623 -0.3750
H 1.9555 -0.1356 1.3336
C 0.4890 2.4887 -2.7076
C 1.6651 -1.0141 3.2564
H 0.3176 2.0048 0.7048
N 1.0779 1.7484 5.3287
H -0.5533 2.7801 -2.8711
H -2.5365 -1.4708 -2.5460
C 0.1848 0.3612 -0.6840
C -2.0261 -0.4336 0.0663
H 0.7176 3.7822 -0.9873
H 1.5286 -1.8402 1.2706
H 2.6941 -1.3611 3.3588
H -0.3703 0.4120 2.0761
C -2.6379 -1.7469 -0.3960
H 1.9179 2.5081 -1.1056
H 0.3852 0.8410 -4.1028
C 1.3133 -0.8972 1.7746
H 0.7278 2.2265 6.1409
C -0.1484 0.0951 -2.1541
H 1.2392 0.1019 -0.5663
C 0.6704 1.0196 -3.0637
H -0.2712 -2.7058 -0.9783

Structure: F[C@@H]1[C@@H]2CCCC[C@H]2N(CCCc2nn[nH]n2)CCC[C@H]1Cl

23
C10H8F3NO
C -0.8864 -0.3629 -0.1119
N -0.3968 -2.0214 2.7677
F -2.6057 2.9177 -1.9229
H -0.4882 -2.9709 0.9260
O 3.5608 -1.8762 0.8213
H 0.9035 -3.3757 1.8936
H -0.9863 -1.2355 2.5267
C 0.7036 1.6565 -1.1601
H 2.3567 0.5937 -0.3367
C 2.4113 -1.7087 0.8018
F -1.0732 2.7002 -3.4183
C 1.1001 -1.5474 0.7939
H 1.3225 2.4455 -1.5631
C -0.6799 1.7032 -1.3255
C 0.2690 -2.5463 1.5856
F -0.7572 4.0131 -1.7475
C -1.4716 0.6933 -0.8020
H -2.5434 0.7258 -0.9283
H 0.2878 -1.6747 3.4265
C -1.2841 2.8329 -2.0996
C 1.2821 0.6088 -0.4689
C 0.4980 -0.4253 0.0654
H -1.5226 -1.1456 0.2763

Structure: NCC(=C=O)c1ccc(C(F)(F)F)cc1